Bond lengths and angles, computed (isolated molecules, atoms numbered as in the SMILES, hydrogens last)

C=C[C@@]1(C=O)CC[C@@H]2CCCN[C@H]2C1

bond,length (Å)
C1=C2,1.333
C2-C3,1.510
C3-C4,1.524
C4=O5,1.205
C3-C6,1.532
C6-C7,1.525
C7-C8,1.523
C8-C9,1.524
C9-C10,1.524
C10-C11,1.519
C11-N12,1.459
N12-C13,1.456
C13-C14,1.520
C14-C3,1.527
C13-C8,1.526

angle,value (degrees)
C1-C2-C3,126.4
C2-C3-C4,103.7
C2-C3-C6,109.6
C2-C3-C14,112.7
C4-C3-C6,111.0
C4-C3-C14,108.5
C6-C3-C14,111.1
C3-C4-O5,125.3
C3-C6-C7,112.4
C6-C7-C8,111.8
C7-C8-C9,112.3
C7-C8-C13,109.7
C9-C8-C13,110.1
C8-C9-C10,111.1

C=C[C@@]1(C=O)CC[C@H]2CCCN[C@H]2C1

bond,length (Å)
C1=C2,1.333
C2-C3,1.510
C3-C4,1.525
C4=O5,1.205
C3-C6,1.527
C6-C7,1.533
C7-C8,1.541
C8-C9,1.530
C9-C10,1.527
C10-C11,1.520
C11-N12,1.460
N12-C13,1.464
C13-C14,1.530
C14-C3,1.537
C13-C8,1.527

angle,value (degrees)
C1-C2-C3,126.4
C2-C3-C4,104.2
C2-C3-C6,113.5
C2-C3-C14,109.3
C4-C3-C6,107.2
C4-C3-C14,111.5
C6-C3-C14,111.1
C3-C4-O5,126.0
C3-C6-C7,111.4
C6-C7-C8,114.3
C7-C8-C9,111.6
C7-C8-C13,111.9
C9-C8-C13,109.6
C8-C9-C10,111.7